## Enthalpies of isomers, computed (isolated molecules, 298.15 K)

### C6H12OSi (±0.4 kcal/mol)

isomer,ΔH relative to the lowest isomer listed (kcal/mol)
CC(=C=O)[Si](C)(C)C,0.0
CC#C[SiH2]CCCO,44.5
CC#CC[C@H]([SiH3])CO,60.4

### C7H10O3 (±0.2 kcal/mol)

isomer,ΔH relative to the lowest isomer listed (kcal/mol)
C=CCC/C(O)=C/C(=O)O,0.0
C=CCC/C(O)=C\C(=O)O,8.3

### C6H10O4S2 (±0.5 kcal/mol)

isomer,ΔH relative to the lowest isomer listed (kcal/mol)
COC(=O)CSSCCC(=O)O,0.0
CS[C@H]1C[C@H](S(C)(=O)=O)C(=O)O1,21.0
CS[C@H]1C[C@H](S(C)(=O)=O)OC1=O,23.0
CC(=O)CSC(=O)CS(C)(=O)=O,25.2
CC(=O)OCSC(=O)C[S@](C)=O,30.8
C=C[C@H](S)OC(=O)CS(C)(=O)=O,37.7
C[S@](=O)CC(=O)/C=C/S(C)(=O)=O,61.6
C[S@@](=O)C(=O)/C=C/[C@@H](O)[S@](C)=O,72.3

### C12H16O (±0.2 kcal/mol)

isomer,ΔH relative to the lowest isomer listed (kcal/mol)
C#CC[C@H](C=C)C[C@@H](C=C)[C@H]1CO1,0.0
C#CC[C@H](C=C)C[C@H](C=C)[C@H]1CO1,0.1
C#CC[C@H](C=C)C[C@@H](C=C)[C@@H]1CO1,0.7
C#CC[C@H](C=C)C[C@H](C=C)[C@@H]1CO1,0.7

### C9H12F2O (±0.5 kcal/mol)

isomer,ΔH relative to the lowest isomer listed (kcal/mol)
OCC[C@@H]1C=C[C@H](C(F)F)C=C1,0.0
CC(=O)C/C=C\[C@H]1C[C@@H]1C(F)F,8.9
O=C(/C=C/C(F)F)CC1CCC1,11.4
FC(F)[C@H]1CCC=C[C@@H]1[C@H]1CO1,11.5
C=C[C@H](C=O)C[C@@H](C=C)C(F)F,12.0
C=CC[C@H](C=C)O/C=C/C(F)F,28.3

### C16H28N4S2 (±0.9 kcal/mol)

isomer,ΔH relative to the lowest isomer listed (kcal/mol)
C1C[C@]2(/N=N/[C@@H]3CC[C@@H]4CCSCC[C@H]4S3)NCC[C@@H]2CN1,0.0
c1snnc1N[C@H]1CCNCC[C@@H](CC2CCCCCC2)S1,3.3

### C11H13ClO3 (±0.7 kcal/mol)

isomer,ΔH relative to the lowest isomer listed (kcal/mol)
O=C(O)CC[C@H](CO)c1ccc(Cl)cc1,0.0
CC(=O)CC(O)(O)Cc1ccc(Cl)cc1,1.8
CCCOC(=O)OCc1ccc(Cl)cc1,5.1
COc1ccc(C[C@H](Cl)OC(C)=O)cc1,12.1
O=C(Cc1ccc(Cl)cc1)C[C@H](O)CO,14.8
COC(=O)C[C@H](Cl)c1ccc(OC)cc1,16.4
CO[C@](O)(Cc1ccc(Cl)cc1)C(C)=O,16.9
O=C(CCCO)[C@H](O)c1ccc(Cl)cc1,17.0
COc1ccc(CC(=O)C[C@H](O)Cl)cc1,20.5
COc1ccc(CC(=O)[C@H](O)CCl)cc1,24.5
COC(C=O)(Cc1ccc(Cl)cc1)OC,39.7
O[C@H]([C@@H](O)Cc1ccc(Cl)cc1)[C@H]1CO1,40.9

### C12H18N6O (±0.8 kcal/mol)

isomer,ΔH relative to the lowest isomer listed (kcal/mol)
O=C(Nc1ccccn1)N[C@]12CNN[C@H]1CCCN2,0.0
O=C(Nc1cncnn1)N[C@H]1C[C@@H]2CCNC[C@@H]2C1,6.3
C[C@]1(/C(C#N)=C/N)C[C@@H]([C@@H](O)[C@H]2CNCN2)N1C#N,41.5
CCc1ncncc1[C@H](N)N(CNC)c1ccon1,44.9
CCOc1cnnn1/C=C(\n1cncn1)C(C)(C)C,49.7
NN[C@H](CCCc1cccc(NO)c1)c1nc[nH]n1,58.4